## Computed isomers of C13H20F2N2S (gas phase, 298.15 K, machine-learned potential, ±3 kJ/mol)

isomer,enthalpy above the lowest of these (kJ/mol)
CC(C)(C)[C@H]1N[C@@H](Nc2ccsc2)C[C@@H]1C(F)F,0.0
CSc1ccc(C(C)(F)F)c(N(N)C(C)(C)C)c1,69.3